# Electron affinities of radicals (calculated, gas phase, 298.15 K, machine-learned potential, ±2 kJ/mol)

radical	anion	electron affinity (kJ/mol)
FC1=N[N]C2=C1SCC2	Fc1n[n-]c2c1SCC2	269